Torsional profiles of S/C=C/c1ccccc1 (calculated, gas phase, the rest relaxed at each angle, atoms numbered as in the SMILES, hydrogens last, machine-learned potential, ±0.4 kJ/mol)

{"c2_c3_c4_c5_angle_degrees": -165, "energy_kj_per_mol": 0.0}
{"c2_c3_c4_c5_angle_degrees": -150, "energy_kj_per_mol": 0.7}
{"c2_c3_c4_c5_angle_degrees": -135, "energy_kj_per_mol": 3.4}
{"c2_c3_c4_c5_angle_degrees": -120, "energy_kj_per_mol": 8.2}
{"c2_c3_c4_c5_angle_degrees": -105, "energy_kj_per_mol": 13.1}
{"c2_c3_c4_c5_angle_degrees": -90, "energy_kj_per_mol": 15.6}
{"c2_c3_c4_c5_angle_degrees": -75, "energy_kj_per_mol": 13.6}
{"c2_c3_c4_c5_angle_degrees": -60, "energy_kj_per_mol": 8.3}
{"c2_c3_c4_c5_angle_degrees": -45, "energy_kj_per_mol": 3.6}
{"c2_c3_c4_c5_angle_degrees": -30, "energy_kj_per_mol": 0.7}
{"c2_c3_c4_c5_angle_degrees": -15, "energy_kj_per_mol": 0.0}
{"c2_c3_c4_c5_angle_degrees": 0, "energy_kj_per_mol": 0.8}
{"c2_c3_c4_c5_angle_degrees": 15, "energy_kj_per_mol": 0.0}
{"c2_c3_c4_c5_angle_degrees": 30, "energy_kj_per_mol": 0.7}
{"c2_c3_c4_c5_angle_degrees": 45, "energy_kj_per_mol": 3.6}
{"c2_c3_c4_c5_angle_degrees": 60, "energy_kj_per_mol": 8.3}
{"c2_c3_c4_c5_angle_degrees": 75, "energy_kj_per_mol": 13.6}
{"c2_c3_c4_c5_angle_degrees": 90, "energy_kj_per_mol": 15.6}
{"c2_c3_c4_c5_angle_degrees": 105, "energy_kj_per_mol": 13.1}
{"c2_c3_c4_c5_angle_degrees": 120, "energy_kj_per_mol": 8.2}
{"c2_c3_c4_c5_angle_degrees": 135, "energy_kj_per_mol": 3.4}
{"c2_c3_c4_c5_angle_degrees": 150, "energy_kj_per_mol": 0.7}
{"c2_c3_c4_c5_angle_degrees": 165, "energy_kj_per_mol": 0.0}
{"c2_c3_c4_c5_angle_degrees": 180, "energy_kj_per_mol": 0.8}